# Bonds broken and formed, calculated (isolated molecules, 298.15 K, bond dissociation enthalpies in kcal/mol, ±0.5 kcal/mol)

O=[N+]([O-])c1ccc(-c2ccc([SiH3])cc2)cc1 + hydrogen bromide, Br → O=[N+]([O-])c1ccc(Br)cc1 + silylbenzene, [SiH3]c1ccccc1; broken C-C in O=[N+]([O-])c1ccc(-c2ccc([SiH3])cc2)cc1 118.7, Br-H in hydrogen bromide, Br 87.2; formed C-Br in O=[N+]([O-])c1ccc(Br)cc1 81.8, C-H in silylbenzene, [SiH3]c1ccccc1 112.5; ΔH 205.9 - 194.3 = 11.6 kcal/mol

O=Cc1ncc(S)cn1 + methane, C → methanethiol, CS + O=Cc1ncccn1; broken S-C in O=Cc1ncc(S)cn1 89.1, C-H in methane, C 104.7; formed S-C in methanethiol, CS 74.4, C-H in O=Cc1ncccn1 114.7; ΔH 193.8 - 189.1 = 4.7 kcal/mol

COC(O)CC(F)F + hydrogen peroxide, OO → methyl hydroperoxide, COO + OC(O)CC(F)F; broken O-C in COC(O)CC(F)F 90.1, O-O in hydrogen peroxide, OO 50.1; formed O-O in methyl hydroperoxide, COO 44.1, C-O in OC(O)CC(F)F 99.2; ΔH 140.2 - 143.3 = -3.1 kcal/mol

OC1CNCCO1 + hydrogen sulfide, S → OC1CN(S)CCO1 + hydrogen, [H][H]; broken N-H in OC1CNCCO1 96.4, S-H in hydrogen sulfide, S 90.9; formed N-S in OC1CN(S)CCO1 62.7, H-H in hydrogen, [H][H] 104.1; ΔH 187.3 - 166.8 = 20.5 kcal/mol

CC(=O)ONCF + hydrogen peroxide, OO → O=C(CO)ONCF + water, O; broken C-H in CC(=O)ONCF 98.7, O-O in hydrogen peroxide, OO 50.1; formed C-O in O=C(CO)ONCF 87.8, H-O in water, O 118.6; ΔH 148.8 - 206.4 = -57.6 kcal/mol

C#CCC(=O)OCF + hydrogen bromide, Br → O=C(CBr)OCF + acetylene, C#C; broken C-C in C#CCC(=O)OCF 118.3, Br-H in hydrogen bromide, Br 87.2; formed C-Br in O=C(CBr)OCF 62.3, C-H in acetylene, C#C 133.2; ΔH 205.5 - 195.5 = 10.0 kcal/mol

NCNS(=O)(=O)CN + ammonia, N → NCN + NCS(N)(=O)=O; broken C-N in NCNS(=O)(=O)CN 84.6, N-H in ammonia, N 107.2; formed C-N in NCN 81.9, N-H in NCS(N)(=O)=O 106.3; ΔH 191.8 - 188.2 = 3.6 kcal/mol